Tautomers, calculated (isolated molecules, 298.15 K, ±0.016 eV)

tautomer A	tautomer B	ΔH (A to B) (eV)	ΔG (A to B) (eV)
O=C(O)CC1CCCO1	OC(O)=CC1CCCO1	0.898	0.884
O=CC1CCCO1	OC=C1CCCO1	0.175	0.191